**Calculated reaction thermochemistry (gas phase, 298.15 K, ±0.5 to 1 kcal/mol)**

reaction: type | reaction enthalpy (kcal/mol)
CC(=O)Nc1cc(C(=O)CC(C)C)cc([N+](=O)[O-])c1 + water, O → CC(=O)Nc1cccc(C(=O)CC(C)C)c1 + nitric acid, O[N+](=O)[O-]: reverse of the nitration of the aromatic ring with nitric acid | 29.3
CC(=O)Nc1cc(C(=O)CC(C)C)ccc1Cl + hydrogen chloride, Cl → CC(=O)Nc1cccc(C(=O)CC(C)C)c1 + chlorine, ClCl: reverse of the chlorination of the aromatic ring | 30.1
COC(=O)c1ccc([N+](=O)[O-])c2cc(OC(C)=O)[nH]c12 + water, O → COC(=O)c1cccc2cc(OC(C)=O)[nH]c12 + nitric acid, O[N+](=O)[O-]: reverse of the nitration of the aromatic ring with nitric acid | 30.4
COC(=O)c1c(Cl)ccc2cc(OC(C)=O)[nH]c12 + hydrogen chloride, Cl → COC(=O)c1cccc2cc(OC(C)=O)[nH]c12 + chlorine, ClCl: reverse of the chlorination of the aromatic ring | 23.9
NC(=O)c1ccc(Br)nc1[N+](=O)[O-] + water, O → NC(=O)c1ccc(Br)nc1 + nitric acid, O[N+](=O)[O-]: reverse of the nitration of the aromatic ring with nitric acid | 23.7
NC(=O)c1cnc(Br)c(Cl)c1 + hydrogen chloride, Cl → NC(=O)c1ccc(Br)nc1 + chlorine, ClCl: reverse of the chlorination of the aromatic ring | 26.0
N=C(O)C(Cl)CO + hydrogen chloride, Cl → N=C(O)CCO + chlorine, ClCl: reverse of the chlorination of a saturated carbon | 28.9
CC(=N)O + ethanol, CCO → N=C(O)CCO + methane, C: reverse of the exchange of groups with methane | -2.5
CCc1ccc(Cl)c(CCS)c1 + hydrogen chloride, Cl → CCc1cccc(CCS)c1 + chlorine, ClCl: reverse of the chlorination of the aromatic ring | 30.2
CCc1cccc(CC)c1 + methanethiol, CS → CCc1cccc(CCS)c1 + methane, C: reverse of the exchange of groups with methane | -4.6
CS(=O)C=C[Si](C)(C)C + hydrogen chloride, Cl → CS(=O)C(Cl)C[Si](C)(C)C: reverse of the loss of hydrogen chloride | -14.1
C[Si](C)(C)CC(Cl)S(=O)CCl + hydrogen chloride, Cl → CS(=O)C(Cl)C[Si](C)(C)C + chlorine, ClCl: reverse of the chlorination of a saturated carbon | 23.9